Calculated positions (Å), a molecule relaxed and distorted. Atoms in the order of the SMILES, hydrogens last

CC(=O)C[C@H](Cl)CC=O:

0.997 eV higher:
Positions:
C1 0.786 0.206 2.655
C2 0.873 -0.029 1.086
O3 1.586 -0.967 0.670
C4 0.051 0.861 0.238
C5 -1.113 0.242 -0.509
Cl6 -2.294 -0.414 0.626
C7 -0.656 -0.849 -1.443
C8 0.244 -0.363 -2.587
O9 0.430 0.756 -2.776
H10 -0.283 0.080 2.924
H11 1.083 1.142 2.842
H12 1.462 -0.568 3.055
H13 -0.332 1.791 0.839
H14 0.734 1.364 -0.420
H15 -1.584 1.042 -1.093
H16 -1.548 -1.441 -1.908
H17 -0.149 -1.694 -0.880
H18 0.668 -1.284 -3.160

Relaxed:
Positions:
C1 0.779 0.169 2.597
C2 0.870 -0.015 1.111
O3 1.554 -0.881 0.605
C4 0.069 0.935 0.239
C5 -1.063 0.246 -0.517
Cl6 -2.257 -0.407 0.666
C7 -0.638 -0.885 -1.433
C8 0.216 -0.425 -2.582
O9 0.434 0.731 -2.852
H10 -0.263 0.079 2.905
H11 1.106 1.176 2.860
H12 1.391 -0.568 3.106
H13 -0.351 1.742 0.836
H14 0.742 1.363 -0.505
H15 -1.605 0.997 -1.084
H16 -1.523 -1.363 -1.862
H17 -0.096 -1.657 -0.888
H18 0.636 -1.235 -3.203